Conformers of O[C@@H]([C@H]1CCNC1)[C@@H]1CCN[C@@H]2CCCC[C@H]12 (computed, gas phase, atoms numbered as in the SMILES, hydrogens last, machine-learned potential, ±0.1 kcal/mol):

conformer: shape | energy above the lowest (kcal/mol)
1: H18-O1-C2-C3 -72°; O1-C2-C3-C4 -51°; O1-C2-C8-C9 178° | 0.00
2: H18-O1-C2-C3 13°; O1-C2-C3-C4 -77°; O1-C2-C8-C9 -78°; hydrogen bond O1-H···N6 2.02 Å | 0.04
3: H18-O1-C2-C3 -71°; O1-C2-C3-C4 78°; O1-C2-C8-C9 -180° | 2.00
4: H18-O1-C2-C3 -158°; O1-C2-C3-C4 -170°; O1-C2-C8-C9 90°; hydrogen bond O1-H···N11 1.79 Å | 2.11
5: H18-O1-C2-C3 173°; O1-C2-C3-C4 50°; O1-C2-C8-C9 65° | 4.68